## Tautomeric equilibria, calculated (isolated molecules, 298.15 K, ±0.4 to 1 kcal/mol)

{"tautomer_a": "C=C(O)c1nccc(C(N)=O)n1", "tautomer_b": "CC(=O)c1nccc(C(N)=O)n1", "delta_h_a_to_b_kcal_per_mol": -4.8, "delta_g_a_to_b_kcal_per_mol": -5.5, "b_at_equilibrium": ">99"}
{"tautomer_a": "C=C(O)c1nccc(C(=N)O)n1", "tautomer_b": "CC(=O)c1nccc(C(N)=O)n1", "delta_h_a_to_b_kcal_per_mol": -16.6, "delta_g_a_to_b_kcal_per_mol": -17.8, "b_at_equilibrium": ">99"}
{"tautomer_a": "CC(=O)c1nccc(C(=N)O)n1", "tautomer_b": "CC(=O)c1nccc(C(N)=O)n1", "delta_h_a_to_b_kcal_per_mol": -11.8, "delta_g_a_to_b_kcal_per_mol": -12.3, "b_at_equilibrium": ">99"}
{"tautomer_a": "CSC=C(O)Nc1cccc(S(C)(=O)=O)c1", "tautomer_b": "CSCC(=O)Nc1cccc(S(C)(=O)=O)c1", "delta_h_a_to_b_kcal_per_mol": -23.5, "delta_g_a_to_b_kcal_per_mol": -23.5, "b_at_equilibrium": ">99"}
{"tautomer_a": "CSCC(O)=Nc1cccc(S(C)(=O)=O)c1", "tautomer_b": "CSCC(=O)Nc1cccc(S(C)(=O)=O)c1", "delta_h_a_to_b_kcal_per_mol": -12.8, "delta_g_a_to_b_kcal_per_mol": -13.0, "b_at_equilibrium": ">99"}
{"tautomer_a": "C=C(O)ONc1ncc[nH]1", "tautomer_b": "CC(=O)ONc1ncc[nH]1", "delta_h_a_to_b_kcal_per_mol": -26.1, "delta_g_a_to_b_kcal_per_mol": -26.4, "b_at_equilibrium": ">99"}
{"tautomer_a": "C=C(O)ON=c1[nH]cc[nH]1", "tautomer_b": "CC(=O)ONc1ncc[nH]1", "delta_h_a_to_b_kcal_per_mol": -29.7, "delta_g_a_to_b_kcal_per_mol": -29.4, "b_at_equilibrium": ">99"}
{"tautomer_a": "CC(=O)ON=c1[nH]cc[nH]1", "tautomer_b": "CC(=O)ONc1ncc[nH]1", "delta_h_a_to_b_kcal_per_mol": -6.8, "delta_g_a_to_b_kcal_per_mol": -6.4, "b_at_equilibrium": ">99"}
{"tautomer_a": "CC(c1n[nH]c(=N)c(C(=O)CP(C)CNN)n1)N1CCCNC1", "tautomer_b": "CC(c1nnc(N)c(C(=O)CP(C)CNN)n1)N1CCCNC1", "delta_h_a_to_b_kcal_per_mol": -22.2, "delta_g_a_to_b_kcal_per_mol": -20.7, "b_at_equilibrium": ">99"}
{"tautomer_a": "CC(c1nnc(N)c(C(O)=CP(C)CNN)n1)N1CCCNC1", "tautomer_b": "CC(c1nnc(N)c(C(=O)CP(C)CNN)n1)N1CCCNC1", "delta_h_a_to_b_kcal_per_mol": -14.0, "delta_g_a_to_b_kcal_per_mol": -13.3, "b_at_equilibrium": ">99"}
{"tautomer_a": "CC(c1n[nH]c(=N)c(C(O)=CP(C)CNN)n1)N1CCCNC1", "tautomer_b": "CC(c1nnc(N)c(C(=O)CP(C)CNN)n1)N1CCCNC1", "delta_h_a_to_b_kcal_per_mol": -24.6, "delta_g_a_to_b_kcal_per_mol": -23.7, "b_at_equilibrium": ">99"}
{"tautomer_a": "C=C(O)C1CCN(C(C)C)C(=O)C1", "tautomer_b": "CC(=O)C1CCN(C(C)C)C(=O)C1", "delta_h_a_to_b_kcal_per_mol": -11.1, "delta_g_a_to_b_kcal_per_mol": -11.2, "b_at_equilibrium": ">99"}
{"tautomer_a": "C=C(O)C1C=C(O)N(C(C)C)CC1", "tautomer_b": "CC(=O)C1CCN(C(C)C)C(=O)C1", "delta_h_a_to_b_kcal_per_mol": -33.8, "delta_g_a_to_b_kcal_per_mol": -34.1, "b_at_equilibrium": ">99"}
{"tautomer_a": "CC(O)=C1C=C(O)N(C(C)C)CC1", "tautomer_b": "CC(=O)C1CCN(C(C)C)C(=O)C1", "delta_h_a_to_b_kcal_per_mol": -28.9, "delta_g_a_to_b_kcal_per_mol": -28.6, "b_at_equilibrium": ">99"}
{"tautomer_a": "CC(=O)C1C=C(O)N(C(C)C)CC1", "tautomer_b": "CC(=O)C1CCN(C(C)C)C(=O)C1", "delta_h_a_to_b_kcal_per_mol": -22.1, "delta_g_a_to_b_kcal_per_mol": -21.7, "b_at_equilibrium": ">99"}
{"tautomer_a": "C=C(O)c1nncc(CCO)c1N=Cc1nnn(C#N)n1", "tautomer_b": "CC(=O)c1nncc(CCO)c1N=Cc1nnn(C#N)n1", "delta_h_a_to_b_kcal_per_mol": -10.3, "delta_g_a_to_b_kcal_per_mol": -10.4, "b_at_equilibrium": ">99"}
{"tautomer_a": "C=CC(CO)N=CC", "tautomer_b": "C=CNC(C=C)CO", "delta_h_a_to_b_kcal_per_mol": 5.4, "delta_g_a_to_b_kcal_per_mol": 6.5, "b_at_equilibrium": "<1"}
{"tautomer_a": "OC(C=CCS)=CS", "tautomer_b": "O=C(C=CCS)CS", "delta_h_a_to_b_kcal_per_mol": -3.8, "delta_g_a_to_b_kcal_per_mol": -4.4, "b_at_equilibrium": ">99"}
{"tautomer_a": "OC(C=S)C=CCS", "tautomer_b": "O=C(C=CCS)CS", "delta_h_a_to_b_kcal_per_mol": -14.9, "delta_g_a_to_b_kcal_per_mol": -15.4, "b_at_equilibrium": ">99"}
{"tautomer_a": "COC(=O)c1cccc(C(=O)C=C(C)O)c1", "tautomer_b": "COC(=O)c1cccc(C(=O)CC(C)=O)c1", "delta_h_a_to_b_kcal_per_mol": 3.9, "delta_g_a_to_b_kcal_per_mol": 3.0, "b_at_equilibrium": "<1"}
{"tautomer_a": "COC(=O)c1cccc(C(O)=CC(C)=O)c1", "tautomer_b": "COC(=O)c1cccc(C(=O)CC(C)=O)c1", "delta_h_a_to_b_kcal_per_mol": 3.5, "delta_g_a_to_b_kcal_per_mol": 3.0, "b_at_equilibrium": "<1"}
{"tautomer_a": "C=C(O)C=C(O)c1cccc(C(=O)OC)c1", "tautomer_b": "COC(=O)c1cccc(C(=O)CC(C)=O)c1", "delta_h_a_to_b_kcal_per_mol": -15.0, "delta_g_a_to_b_kcal_per_mol": -15.8, "b_at_equilibrium": ">99"}
{"tautomer_a": "C=C(O)CC(=O)c1cccc(C(=O)OC)c1", "tautomer_b": "COC(=O)c1cccc(C(=O)CC(C)=O)c1", "delta_h_a_to_b_kcal_per_mol": -10.9, "delta_g_a_to_b_kcal_per_mol": -11.9, "b_at_equilibrium": ">99"}
{"tautomer_a": "C=CCCOC(=O)CC=NC(C)=O", "tautomer_b": "C=CCCOC(=O)C=CNC(C)=O", "delta_h_a_to_b_kcal_per_mol": -15.7, "delta_g_a_to_b_kcal_per_mol": -14.6, "b_at_equilibrium": ">99"}
{"tautomer_a": "C=CCCOC(=O)CC=NC(=C)O", "tautomer_b": "C=CCCOC(=O)C=CNC(C)=O", "delta_h_a_to_b_kcal_per_mol": -30.7, "delta_g_a_to_b_kcal_per_mol": -30.5, "b_at_equilibrium": ">99"}
{"tautomer_a": "C=CCCOC(=O)C=CN=C(C)O", "tautomer_b": "C=CCCOC(=O)C=CNC(C)=O", "delta_h_a_to_b_kcal_per_mol": -17.9, "delta_g_a_to_b_kcal_per_mol": -17.0, "b_at_equilibrium": ">99"}